## Conformers of C1CC[C@@H](OCN2CC[C@H]3CCNC[C@@H]3CC2)NC1, calculated (gas phase, atoms numbered as in the SMILES, hydrogens last, ±0.004 eV)

conformer  shape                                                                                                                energy above the lowest (eV)
1          C3-C4-O5-C6 -177°; C4-O5-C6-N7 166°; O5-C6-N7-C8 -172°; O5 on C4 axial; C9 on C10 equatorial; C16 on C15 equatorial  0.000
2          C3-C4-O5-C6 171°; C4-O5-C6-N7 50°; O5-C6-N7-C8 65°                                                                   0.114
3          C3-C4-O5-C6 59°; C4-O5-C6-N7 154°; O5-C6-N7-C8 64°                                                                   0.126
4          C3-C4-O5-C6 -86°; C4-O5-C6-N7 175°; O5-C6-N7-C8 -65°                                                                 0.141
5          C3-C4-O5-C6 62°; C4-O5-C6-N7 -89°; O5-C6-N7-C8 -66°                                                                  0.142